# Enthalpies of homolysis of CP(C)Nc1ccc2ccccc2n1 (computed, gas phase, 298.15 K, machine-learned potential, ±0.03 eV)

bond,radicals formed,enthalpy of homolysis (eV)
C-H,CP(C)Nc1ccc2ccc[c]c2n1 + hydrogen atom ([H]),4.964
C-H,CP(C)Nc1ccc2c[c]ccc2n1 + hydrogen atom ([H]),4.911
C-H,CP(C)Nc1ccc2[c]cccc2n1 + hydrogen atom ([H]),4.884
C-H,CP(C)Nc1[c]cc2ccccc2n1 + hydrogen atom ([H]),4.880
C-H,CP(C)Nc1ccc2cc[c]cc2n1 + hydrogen atom ([H]),4.880
C-H,CP(C)Nc1c[c]c2ccccc2n1 + hydrogen atom ([H]),4.870
C-H,[CH2]P(C)Nc1ccc2ccccc2n1 + hydrogen atom ([H]),4.248
C-N,CP(C)[NH] + [c]1ccc2ccccc2n1,4.012
N-H,CP(C)[N]c1ccc2ccccc2n1 + hydrogen atom ([H]),3.839
N-P,C[P]C + [NH]c1ccc2ccccc2n1,3.165
C-P,methyl radical ([CH3]) + C[P]Nc1ccc2ccccc2n1,3.064